# Computed reaction thermochemistry (gas phase, 298.15 K, ±0.04 eV)

reaction,ΔH (eV),Gibbs energy of reaction (eV),log10 K
C#CCC(=NO)C(=CC=C)c1ccc(C#N)cc1 + O ⇌ C#CCC(=O)C(=CC=C)c1ccc(C#N)cc1 + NO,0.492,0.419,-7.1
C#CCC(=O)C(=CC(C)Br)c1ccc(C#N)cc1 ⇌ C#CCC(=O)C(=CC=C)c1ccc(C#N)cc1 + Br,0.631,0.158,-2.7
C#C + C=CC=C(C(=O)CC)c1ccc(C#N)cc1 ⇌ C#CCC(=O)C(=CC=C)c1ccc(C#N)cc1 + C,-0.217,-0.195,3.3
C#CCC(=O)C(=CC=C)c1ccc(C#N)cc1Cl + Cl ⇌ C#CCC(=O)C(=CC=C)c1ccc(C#N)cc1 + ClCl,1.239,1.200,-20.3
C#CCC(O)(C#N)C(=CC=C)c1ccc(C#N)cc1 ⇌ C#CCC(=O)C(=CC=C)c1ccc(C#N)cc1 + C#N,0.405,-0.095,1.6
C#CCC(=O)C(Br)(c1ccc(C#N)cc1)C(Br)C=C ⇌ C#CCC(=O)C(=CC=C)c1ccc(C#N)cc1 + BrBr,0.642,0.112,-1.9
C#CCC(=O)C(=CC(C)O)c1ccc(C#N)cc1 ⇌ C#CCC(=O)C(=CC=C)c1ccc(C#N)cc1 + O,0.286,-0.205,3.5
C#CC(Cl)C(=O)C(=CC=C)c1ccc(C#N)cc1 + Cl ⇌ C#CCC(=O)C(=CC=C)c1ccc(C#N)cc1 + ClCl,0.983,0.954,-16.1
C#CCC(O)(C#N)C(C=O)=CC=C ⇌ C#CCC(=O)C(C=O)=CC=C + C#N,0.375,-0.139,2.4
C#CC(Cl)C(=O)C(C=O)=CC=C + Cl ⇌ C#CCC(=O)C(C=O)=CC=C + ClCl,0.931,0.911,-15.4
C#CCC(O)(O)C(C=O)=CC=C ⇌ C#CCC(=O)C(C=O)=CC=C + O,0.253,-0.281,4.8
C#CCC(=O)C(=CC=C)C(O)C#N ⇌ C#CCC(=O)C(C=O)=CC=C + C#N,0.443,-0.043,0.7
C=CC=C(C=O)C(=O)CC=C ⇌ C#CCC(=O)C(C=O)=CC=C + [H][H],1.716,1.329,-22.5
C#CCC(=O)C(C=NC)=CC=C + O ⇌ C#CCC(=O)C(C=O)=CC=C + CN,0.221,0.169,-2.9
C#CCC(=O)C(=CC=C)C(O)OC ⇌ C#CCC(=O)C(C=O)=CC=C + CO,0.333,-0.228,3.8
C#CCC(=O)C(C=O)=CCCCl ⇌ C#CCC(=O)C(C=O)=CC=C + Cl,0.480,0.019,-0.3
C#CCC(C=O)=CC(C)Br ⇌ C#CCC(C=O)=CC=C + Br,0.644,0.182,-3.1
C#CCC(Br)(C=O)C(Br)C=C ⇌ C#CCC(C=O)=CC=C + BrBr,0.792,0.289,-4.9
C#CCC(C)=CC=C + C=O ⇌ C#CCC(C=O)=CC=C + C,-0.570,-0.494,8.4
C#CCC(C=NC)=CC=C + O ⇌ C#CCC(C=O)=CC=C + CN,0.229,0.169,-2.9
C#CCC(O)(C=O)CC=C ⇌ C#CCC(C=O)=CC=C + O,0.269,-0.222,3.7
C#CCC(=CC=C)C(O)OC ⇌ C#CCC(C=O)=CC=C + CO,0.325,-0.235,4.0
C#CCC1(C=O)CC=CCC1C=C ⇌ C#CCC(C=O)=CC=C + C=CC=C,1.409,0.761,-12.9
C#CCC(=CC=C)CO ⇌ C#CCC(C=O)=CC=C + [H][H],0.564,0.199,-3.4
C=CC(O)C(B(O)O)C(=O)c1cccs1 ⇌ C=CC=C(B(O)O)C(=O)c1cccs1 + O,0.242,-0.277,4.7
C=C(B(O)O)C(=O)c1cccs1 + C=CC ⇌ C=CC=C(B(O)O)C(=O)c1cccs1 + C,-0.386,-0.284,4.8
O=C(C(=CC(Br)CBr)B(O)O)c1cccs1 ⇌ C=CC=C(B(O)O)C(=O)c1cccs1 + BrBr,1.103,0.588,-9.9
C=CC1CC=CCC1(B(O)O)C(=O)c1cccs1 ⇌ C=CC=C(B(O)O)C(=O)c1cccs1 + C=CC=C,1.153,0.510,-8.6
O=C(C(=CC1CC=CCC1)B(O)O)c1cccs1 ⇌ C=CC=C(B(O)O)C(=O)c1cccs1 + C=CC=C,1.552,0.910,-15.4
C=C + CC=C(B(O)O)C(=O)c1cccs1 ⇌ C=CC=C(B(O)O)C(=O)c1cccs1 + C,-0.389,-0.331,5.6
C=CC=C(B(O)O)C(=O)c1cc([N+](=O)[O-])cs1 + O ⇌ C=CC=C(B(O)O)C(=O)c1cccs1 + O[N+](=O)[O-],1.153,1.095,-18.5
C=CC=C(B(O)O)C(O)(C#N)c1cccs1 ⇌ C=CC=C(B(O)O)C(=O)c1cccs1 + C#N,0.018,-0.458,7.7
N#CC(=CC1CC=CCC1)C(=O)Cc1ccccc1 ⇌ C=CC=C(C#N)C(=O)Cc1ccccc1 + C=CC=C,1.563,0.923,-15.6
C=CC=C(C#N)C(=O)Cc1ccccc1[N+](=O)[O-] + O ⇌ C=CC=C(C#N)C(=O)Cc1ccccc1 + O[N+](=O)[O-],1.244,1.160,-19.6
N#CC(=CCCBr)C(=O)Cc1ccccc1 ⇌ C=CC=C(C#N)C(=O)Cc1ccccc1 + Br,0.508,0.036,-0.6
N#CC1(C(=O)Cc2ccccc2)C=CCCC1 ⇌ C=CC=C(C#N)C(=O)Cc1ccccc1 + C=C,1.510,0.898,-15.2
C=CC=C(C#N)C(=O)Cc1ccc([N+](=O)[O-])cc1 + O ⇌ C=CC=C(C#N)C(=O)Cc1ccccc1 + O[N+](=O)[O-],1.313,1.244,-21.0
CC(Br)C=C(C#N)C(=O)Cc1ccccc1 ⇌ C=CC=C(C#N)C(=O)Cc1ccccc1 + Br,0.576,0.108,-1.8
C=CC=C(C#N)C(=O)Cc1ccc(Cl)cc1 + Cl ⇌ C=CC=C(C#N)C(=O)Cc1ccccc1 + ClCl,1.272,1.244,-21.0
C=CC(O)C(C#N)C(=O)Cc1ccccc1 ⇌ C=CC=C(C#N)C(=O)Cc1ccccc1 + O,0.024,-0.475,8.0
C=CC1CC=CCC1(C#N)C(=O)F ⇌ C=CC=C(C#N)C(=O)F + C=CC=C,1.392,0.748,-12.6
C=CCC(C#N)C(=O)F ⇌ C=CC=C(C#N)C(=O)F + [H][H],0.854,0.496,-8.4
CCC=C(C#N)C(=O)F ⇌ C=CC=C(C#N)C(=O)F + [H][H],1.157,0.801,-13.5
N#CC1(C(=O)F)C=CCCC1 ⇌ C=CC=C(C#N)C(=O)F + C=C,1.515,0.902,-15.3
N#CC(=CC(Br)CBr)C(=O)F ⇌ C=CC=C(C#N)C(=O)F + BrBr,0.938,0.450,-7.6
C=CC(O)C(C#N)C(=O)F ⇌ C=CC=C(C#N)C(=O)F + O,0.021,-0.463,7.8
N#CC(=CCCO)C(=O)F ⇌ C=CC=C(C#N)C(=O)F + O,0.210,-0.256,4.3
C=C + CC=C(C#N)C(=O)F ⇌ C=CC=C(C#N)C(=O)F + C,-0.352,-0.298,5.0
C=CC=C(C#N)C(=O)Oc1cccc([N+](=O)[O-])c1 + O ⇌ C=CC=C(C#N)C(=O)Oc1ccccc1 + O[N+](=O)[O-],1.268,1.196,-20.2
C=CC=C(C#N)C(=O)Oc1ccc(Cl)cc1 + Cl ⇌ C=CC=C(C#N)C(=O)Oc1ccccc1 + ClCl,1.237,1.211,-20.5
CCC=C(C#N)C(=O)Oc1ccccc1 ⇌ C=CC=C(C#N)C(=O)Oc1ccccc1 + [H][H],1.153,0.798,-13.5
C=CC=C(C#N)C(=O)O + Oc1ccccc1 ⇌ C=CC=C(C#N)C(=O)Oc1ccccc1 + O,0.063,0.139,-2.3
C=CC=C(C#N)C(=O)Oc1cccc(Cl)c1 + Cl ⇌ C=CC=C(C#N)C(=O)Oc1ccccc1 + ClCl,1.241,1.214,-20.5
C=CCC(C#N)C(=O)Oc1ccccc1 ⇌ C=CC=C(C#N)C(=O)Oc1ccccc1 + [H][H],0.879,0.512,-8.6
C=CCC(Br)(C#N)C(=O)Oc1ccccc1 ⇌ C=CC=C(C#N)C(=O)Oc1ccccc1 + Br,0.073,-0.390,6.6
CC(Br)C=C(C#N)C(=O)Oc1ccccc1 ⇌ C=CC=C(C#N)C(=O)Oc1ccccc1 + Br,0.574,0.108,-1.8
C=CC=C(C(=C)C)C(=NC)c1ccc(C#N)cc1 + O ⇌ C=CC=C(C(=C)C)C(=O)c1ccc(C#N)cc1 + CN,-0.025,-0.102,1.7
C=CC1CCCC(C)=C1C(=O)c1ccc(C#N)cc1 ⇌ C=CC=C(C(=C)C)C(=O)c1ccc(C#N)cc1 + C=C,1.651,1.049,-17.7
C=C(C)C(=CC1CC=CCC1)C(=O)c1ccc(C#N)cc1 ⇌ C=CC=C(C(=C)C)C(=O)c1ccc(C#N)cc1 + C=CC=C,1.541,0.883,-14.9
C=CC=C(C(=O)c1ccc(C#N)cc1)C(C)CBr ⇌ C=CC=C(C(=C)C)C(=O)c1ccc(C#N)cc1 + Br,0.543,0.061,-1.0
C=C(C)C(=CC(C)O)C(=O)c1ccc(C#N)cc1 ⇌ C=CC=C(C(=C)C)C(=O)c1ccc(C#N)cc1 + O,0.386,-0.124,2.1
C=CC=C(C(=C)C)C(=O)c1ccc(C#N)c(Cl)c1 + Cl ⇌ C=CC=C(C(=C)C)C(=O)c1ccc(C#N)cc1 + ClCl,1.172,1.135,-19.2
C=CC=C(C(=C)C)C(O)(O)c1ccc(C#N)cc1 ⇌ C=CC=C(C(=C)C)C(=O)c1ccc(C#N)cc1 + O,0.081,-0.436,7.4
C=CC1CC=CCC1(C(=C)C)C(=O)c1ccc(C#N)cc1 ⇌ C=CC=C(C(=C)C)C(=O)c1ccc(C#N)cc1 + C=CC=C,1.268,0.568,-9.6
C=C(C)C1(C(=O)c2ccncc2)C=CCCC1 ⇌ C=CC=C(C(=C)C)C(=O)c1ccncc1 + C=C,1.547,0.908,-15.4
C=CC=C(C(=C)C)C(O)(OC)c1ccncc1 ⇌ C=CC=C(C(=C)C)C(=O)c1ccncc1 + CO,0.245,-0.322,5.4
C=CC=C(C(=O)c1ccncc1)C(C)(C)Br ⇌ C=CC=C(C(=C)C)C(=O)c1ccncc1 + Br,0.575,0.080,-1.3
C=CC(Br)C(Br)(C(=C)C)C(=O)c1ccncc1 ⇌ C=CC=C(C(=C)C)C(=O)c1ccncc1 + BrBr,0.628,0.091,-1.5
C=CC=C(C(=O)c1ccncc1)C(C)(C)Cl ⇌ C=CC=C(C(=C)C)C(=O)c1ccncc1 + Cl,0.558,0.062,-1.0
C=C(C)C(=CCCO)C(=O)c1ccncc1 ⇌ C=CC=C(C(=C)C)C(=O)c1ccncc1 + O,0.280,-0.234,3.9
C=CC=C(C(=C)C)C(O)(O)c1ccncc1 ⇌ C=CC=C(C(=C)C)C(=O)c1ccncc1 + O,0.067,-0.440,7.4
C=C(C)C(=CCC)C(=O)c1ccncc1 ⇌ C=CC=C(C(=C)C)C(=O)c1ccncc1 + [H][H],1.141,0.778,-13.2
C=CC=C(C)c1ccncc1 + O=CBr ⇌ C=CC=C(C(=O)Br)c1ccncc1 + C,-0.408,-0.299,5.1
O=C(Br)C1(c2ccncc2)C=CCCC1 ⇌ C=CC=C(C(=O)Br)c1ccncc1 + C=C,1.645,1.020,-17.2
C=CC=C(C(=O)Cl)c1ccncc1 + Br ⇌ C=CC=C(C(=O)Br)c1ccncc1 + Cl,-0.065,-0.050,0.8
C=CCC(C(=O)Br)c1ccncc1 ⇌ C=CC=C(C(=O)Br)c1ccncc1 + [H][H],0.989,0.628,-10.6
O=C(Br)C(=CC1CC=CCC1)c1ccncc1 ⇌ C=CC=C(C(=O)Br)c1ccncc1 + C=CC=C,1.559,0.933,-15.8
C=CC(Br)C(C(=O)Br)c1ccncc1 ⇌ C=CC=C(C(=O)Br)c1ccncc1 + Br,0.389,-0.080,1.3
C=CC=C(C(=O)Br)c1ccnc(Cl)c1 + Cl ⇌ C=CC=C(C(=O)Br)c1ccncc1 + ClCl,1.327,1.294,-21.9
C=CC(O)C(C(=O)Br)c1ccncc1 ⇌ C=CC=C(C(=O)Br)c1ccncc1 + O,0.186,-0.309,5.2
C=CC=C(C(C#CC)=NC)S(C)=O + O ⇌ C=CC=C(C(=O)C#CC)S(C)=O + CN,0.248,0.198,-3.4
C=CC=C(C(=O)C#CCCl)S(C)=O + Cl ⇌ C=CC=C(C(=O)C#CC)S(C)=O + ClCl,1.011,0.952,-16.1
C=CCC(C(=O)C#CC)S(C)=O ⇌ C=CC=C(C(=O)C#CC)S(C)=O + [H][H],1.021,0.673,-11.4
C=C + CC#CC(=O)C(=CC)S(C)=O ⇌ C=CC=C(C(=O)C#CC)S(C)=O + C,-0.380,-0.322,5.4
CC#CC(=O)C(=CC(C)Cl)S(C)=O ⇌ C=CC=C(C(=O)C#CC)S(C)=O + Cl,0.528,0.069,-1.2
CC#CC(=O)C1(S(C)=O)C=CCCC1 ⇌ C=CC=C(C(=O)C#CC)S(C)=O + C=C,1.746,1.143,-19.3
C=CC(Cl)C(C(=O)C#CC)S(C)=O ⇌ C=CC=C(C(=O)C#CC)S(C)=O + Cl,0.293,-0.156,2.6
C=CC=C(C(=O)C#CC)S(=O)CCl + Cl ⇌ C=CC=C(C(=O)C#CC)S(C)=O + ClCl,1.092,1.057,-17.9
C=CCC(C(=O)C#CC)c1ccc(C#N)cc1 ⇌ C=CC=C(C(=O)C#CC)c1ccc(C#N)cc1 + [H][H],0.919,0.562,-9.5
CC#CC(=O)C(=CC(Br)CBr)c1ccc(C#N)cc1 ⇌ C=CC=C(C(=O)C#CC)c1ccc(C#N)cc1 + BrBr,1.072,0.553,-9.4
C=CC=C(C(=O)C#CC)c1ccc(C(N)=O)cc1 ⇌ C=CC=C(C(=O)C#CC)c1ccc(C#N)cc1 + O,0.765,0.264,-4.5
C=CC=C(c1ccc(C#N)cc1)C(O)(C#CC)OC ⇌ C=CC=C(C(=O)C#CC)c1ccc(C#N)cc1 + CO,0.149,-0.420,7.1
CC#CC(=O)C(=CCCBr)c1ccc(C#N)cc1 ⇌ C=CC=C(C(=O)C#CC)c1ccc(C#N)cc1 + Br,0.528,0.047,-0.8
C=CC(Br)C(Br)(C(=O)C#CC)c1ccc(C#N)cc1 ⇌ C=CC=C(C(=O)C#CC)c1ccc(C#N)cc1 + BrBr,0.640,0.113,-1.9
C=CC=C(c1ccc(C#N)cc1)C(O)(O)C#CC ⇌ C=CC=C(C(=O)C#CC)c1ccc(C#N)cc1 + O,-0.044,-0.553,9.3
C#CC + C=CC=C(C(C)=O)c1ccc(C#N)cc1 ⇌ C=CC=C(C(=O)C#CC)c1ccc(C#N)cc1 + C,-0.202,-0.161,2.7